Computed electron affinities of radicals (isolated molecules, 298.15 K, ±0.5 kcal/mol)

radical: anion, electron affinity (kcal/mol)
O=Cc1cc([S])n[nH]1: O=Cc1cc([S-])n[nH]1, 59.8
O=CC1=CC(S)=N[N]1: O=Cc1cc(S)n[n-]1, 80.5